# Bond strengths (calculated, gas phase, 298.15 K, some bonds left out, ±0.4 kcal/mol)

## COC1CCC1C(C)=O

bond: radicals formed; bond dissociation enthalpy (kcal/mol)
C-H: COC1[CH]CC1C(C)=O + hydrogen atom, [H]; 101.7
C-H: COC1C[CH]C1C(C)=O + hydrogen atom, [H]; 101.1
C-H: [CH2]OC1CCC1C(C)=O + hydrogen atom, [H]; 96.4
C-H: [CH2]C(=O)C1CCC1OC + hydrogen atom, [H]; 96.1
C-H: CO[C]1CCC1C(C)=O + hydrogen atom, [H]; 95.8
C-H: COC1CC[C]1C(C)=O + hydrogen atom, [H]; 93.4
C-O: methoxy radical, C[O] + CC(=O)C1[CH]CC1; 89.6
C-C: COC1[CH]CC1 + acetyl radical, C[C]=O; 86.5
C-O: methyl radical, [CH3] + CC(=O)C1CCC1[O]; 82.3

## C=Cc1nc[nH]n1

C-C: vinyl radical, [CH]=C + [c]1nc[nH]n1; 124.6
C-H: C=Cc1n[c][nH]n1 + hydrogen atom, [H]; 118.0
C-H: [CH]=Cc1nc[nH]n1 + hydrogen atom, [H]; 112.7
C-H: C=[C]c1nc[nH]n1 + hydrogen atom, [H]; 111.8
N-H: C=CC1=N[N]C=N1 + hydrogen atom, [H]; 101.5

## CN(C)C=CN(C)C

C-H: CN(C)[C]=CN(C)C + hydrogen atom, [H]; 104.4
C-N: C[N]C + [CH]=CN(C)C; 91.8
C-H: [CH2]N(C)C=CN(C)C + hydrogen atom, [H]; 90.7
C-N: methyl radical, [CH3] + C[N]C=CN(C)C; 59.2

## C=CCOC=O

C-H: [CH]=CCOC=O + hydrogen atom, [H]; 111.4
C-H: C=[C]COC=O + hydrogen atom, [H]; 109.7
C-O: C=CC[O] + formyl radical, [CH]=O; 99.9
C-C: vinyl radical, [CH]=C + [CH2]OC=O; 99.5
C-H: C=CCO[C]=O + hydrogen atom, [H]; 99.0
C-H: C=C[CH]OC=O + hydrogen atom, [H]; 83.6
C-O: allyl radical, [CH2]C=C + [O]C=O; 76.3